Enthalpies of isomers, computed (gas phase, 298.15 K):

C11H12F6O2S2 (±0.013 eV)

{"isomer": "O=C[C@@H]1O[C@@H](C(F)(F)F)S[C@H]2C[C@H](C(F)(F)F)SCC[C@@H]12", "delta_h_relative_to_the_lowest_isomer_listed_ev": 0.088}
{"isomer": "O=C[C@@H]1O[C@@H](C(F)(F)F)S[C@H]2C[C@H](C(F)(F)F)SCC[C@H]12", "delta_h_relative_to_the_lowest_isomer_listed_ev": 0.039}
{"isomer": "O=C[C@@H]1O[C@@H](C(F)(F)F)S[C@@H]2C[C@@H](C(F)(F)F)SCC[C@H]12", "delta_h_relative_to_the_lowest_isomer_listed_ev": 0.028}
{"isomer": "O=C[C@@H]1O[C@H](C(F)(F)F)S[C@@H]2C[C@@H](C(F)(F)F)SCC[C@@H]12", "delta_h_relative_to_the_lowest_isomer_listed_ev": 0.000}

C8H13N3 (±0.02 eV)

{"isomer": "CC(C)(C)[C@@](N)(C#N)CC#N", "delta_h_relative_to_the_lowest_isomer_listed_ev": 0.515}
{"isomer": "CC(C)CNc1ccncn1", "delta_h_relative_to_the_lowest_isomer_listed_ev": 0.000}

C13H10BNO2 (±0.03 eV)

{"isomer": "N#Cc1ccc(-c2ccc(B(O)O)cc2)cc1", "delta_h_relative_to_the_lowest_isomer_listed_ev": 0.003}
{"isomer": "N#Cc1ccc(-c2cccc(B(O)O)c2)cc1", "delta_h_relative_to_the_lowest_isomer_listed_ev": 0.000}

C15H17F3 (±0.012 eV)

{"isomer": "FC(F)(F)c1ccc([C@@H]2CC[C@@H](C3CC3)C2)cc1", "delta_h_relative_to_the_lowest_isomer_listed_ev": 0.006}
{"isomer": "FC(F)(F)c1ccc([C@@H]2CC[C@H](C3CC3)C2)cc1", "delta_h_relative_to_the_lowest_isomer_listed_ev": 0.000}

C15H28N2O2S (±0.013 eV)

{"isomer": "C1C[C@@H](NC[C@]23CCSCC[C@H]2CCO3)CCOCN1", "delta_h_relative_to_the_lowest_isomer_listed_ev": 0.180}
{"isomer": "C1C[C@@H](NC[C@]23CCSCC[C@@H]2CCO3)CCOCN1", "delta_h_relative_to_the_lowest_isomer_listed_ev": 0.088}
{"isomer": "C1C[C@@H](NC[C@@]23CCSCC[C@H]2CCO3)CCOCN1", "delta_h_relative_to_the_lowest_isomer_listed_ev": 0.061}
{"isomer": "C1C[C@@H](NC[C@@]23CCSCC[C@@H]2CCO3)CCOCN1", "delta_h_relative_to_the_lowest_isomer_listed_ev": 0.000}

C12H14S (±0.01 eV)

{"isomer": "CC#C[C@@H]1CC[C@@H](c2cccs2)C1", "delta_h_relative_to_the_lowest_isomer_listed_ev": 0.002}
{"isomer": "CC#C[C@@H]1CC[C@H](c2cccs2)C1", "delta_h_relative_to_the_lowest_isomer_listed_ev": 0.000}